Electron affinities of radicals (computed, isolated molecules, 298.15 K, from a machine-learned potential, ±3 kJ/mol)

| radical | anion | electron affinity (kJ/mol) |
| --- | --- | --- |
| C=Cc1cccc2ccc(C([NH])=O)cc12 | C=Cc1cccc2ccc(C([NH-])=O)cc12 | 306 |